# Electron affinities of radicals (calculated, gas phase, 298.15 K, machine-learned potential, ±0.02 eV)

radical	anion	electron affinity (eV)
NC(=O)[C]1CCC(C=O)C1	NC(=O)[C-]1CCC(C=O)C1	1.551
NC(=O)C1CC[C](C=O)C1	NC(=O)C1CC[C-](C=O)C1	2.131
[NH]C(=O)C1CCC(C=O)C1	[NH-]C(=O)C1CCC(C=O)C1	3.175